## Conformers of CCO[C@@H](C)c1ccc(C)cc1 (computed, gas phase, atoms numbered as in the SMILES, hydrogens last, ±0.1 kcal/mol)

conformer	shape	energy above the lowest (kcal/mol)
1	C1-C2-O3-C4 177°; C2-O3-C4-C5 169°; O3-C4-C6-C7 -42°	0.00
2	C1-C2-O3-C4 -81°; C2-O3-C4-C5 169°; O3-C4-C6-C7 142°	1.26
3	C1-C2-O3-C4 174°; C2-O3-C4-C5 74°; O3-C4-C6-C7 158°	2.07
4	C1-C2-O3-C4 70°; C2-O3-C4-C5 150°; O3-C4-C6-C7 -37°	2.16
5	C1-C2-O3-C4 -169°; C2-O3-C4-C5 -64°; O3-C4-C6-C7 50°	2.83